# Bonds broken and formed (computed, isolated molecules, 298.15 K, bond dissociation enthalpies in kcal/mol, ±0.5 kcal/mol)

COCOS(C)(=O)=O + hydrogen bromide (Br) -> COCBr + CS(=O)(=O)O: ΔH 0.2 kcal/mol
  broken: C-O in COCOS(C)(=O)=O 90.3, Br-H in hydrogen bromide (Br) 87.2
  formed: C-Br in COCBr 69.3, O-H in CS(=O)(=O)O 108.0